Electron affinities of radicals (computed, gas phase, 298.15 K, from a machine-learned potential, ±0.5 kcal/mol)

| radical | anion | electron affinity (kcal/mol) |
| --- | --- | --- |
| [CH2]C(=O)OCCc1cccc(F)c1 | [CH2-]C(=O)OCCc1cccc(F)c1 | 46.3 |
| C=CC1CC(S)C[CH]C1=O | C=CC1CC(S)C[CH-]C1=O | 46.5 |
| C=C[C]1CC(S)CCC1=O | C=C[C-]1CC(S)CCC1=O | 46.6 |
| [O]Cc1cc(CO)ccn1 | [O-]Cc1cc(CO)ccn1 | 52.8 |
| [O]Cc1ccnc(CO)c1 | [O-]Cc1ccnc(CO)c1 | 59.4 |
| C=CC1CC([S])CCC1=O | C=CC1CC([S-])CCC1=O | 59.6 |